## Bond strengths, computed (isolated molecules, 298.15 K, machine-learned potential, ±0.5 kcal/mol)

### N#Cc1ccc(CS(=O)(=O)O)cc1

bond	radicals formed	bond dissociation enthalpy (kcal/mol)
C-S	[CH2]c1ccc(C#N)cc1 + O=[S](=O)O	65.2
O-S	N#Cc1ccc(C[S](=O)=O)cc1 + hydroxyl radical, [OH]	90.1
C-H	N#Cc1ccc([CH]S(=O)(=O)O)cc1 + hydrogen atom, [H]	91.8
C-C	N#Cc1cc[c]cc1 + [CH2]S(=O)(=O)O	105.9
O-H	N#Cc1ccc(CS([O])(=O)=O)cc1 + hydrogen atom, [H]	109.0
C-H	N#Cc1c[c]c(CS(=O)(=O)O)cc1 + hydrogen atom, [H]	114.0
C-H	N#Cc1[c]cc(CS(=O)(=O)O)cc1 + hydrogen atom, [H]	114.9
C-C	[C]#N + O=S(=O)(O)Cc1cc[c]cc1	132.9

### NC(=O)CS(=O)(=O)O

bond	radicals formed	bond dissociation enthalpy (kcal/mol)
C-S	[CH2]C(N)=O + O=[S](=O)O	76.8
C-C	N[C]=O + [CH2]S(=O)(=O)O	91.7
O-S	NC(=O)C[S](=O)=O + hydroxyl radical, [OH]	93.3
C-H	NC(=O)[CH]S(=O)(=O)O + hydrogen atom, [H]	99.5
C-N	amino radical, [NH2] + O=[C]CS(=O)(=O)O	103.9
O-H	NC(=O)CS([O])(=O)=O + hydrogen atom, [H]	112.5
N-H	[NH]C(=O)CS(=O)(=O)O + hydrogen atom, [H]	115.9

### NCS(=O)(=O)O

bond	radicals formed	bond dissociation enthalpy (kcal/mol)
C-S	[CH2]N + O=[S](=O)O	72.9
O-S	NC[S](=O)=O + hydroxyl radical, [OH]	87.6
C-N	amino radical, [NH2] + [CH2]S(=O)(=O)O	90.2
C-H	N[CH]S(=O)(=O)O + hydrogen atom, [H]	91.0
N-H	[NH]CS(=O)(=O)O + hydrogen atom, [H]	103.7
O-H	NCS([O])(=O)=O + hydrogen atom, [H]	108.2